## Geometry of CC(=O)N[C@@H]1C[C@H](C(N)=O)[C@@H](CO)N1, C8H15N3O3 (calculated, gas phase, Å, at the energy minimum)

Rotational constants (GHz): 0.915, 0.538, 0.404

29
CC(=O)N[C@@H]1C[C@H](C(N)=O)[C@@H](CO)N1 C8H15N3O3
H 0.85 -0.48 3.15
O -1.03 0.24 3.31
H 2.64 1.49 2.13
C -0.66 1.69 -0.08
H 0.40 1.71 1.82
C -0.12 -0.62 2.67
C -0.04 -0.32 1.19
H -1.80 0.25 2.74
C 0.40 1.14 0.89
C -0.97 -1.31 -2.24
H -1.66 -1.34 0.37
H -0.23 2.28 -0.89
C -0.06 -1.85 -3.31
H -1.38 2.29 0.47
C 1.79 1.14 0.28
H 3.75 1.27 0.81
N 2.81 1.29 1.16
H -2.38 0.60 -0.93
H 0.03 -2.93 -3.20
H 0.66 -1.02 0.71
O -1.99 -1.89 -1.89
O 1.99 0.98 -0.91
N -0.59 -0.14 -1.68
H -0.41 -1.67 2.81
C -1.36 0.43 -0.59
N -1.38 -0.39 0.61
H 0.93 -1.39 -3.29
H -0.52 -1.66 -4.28
H 0.35 0.20 -1.81